Isomers of C5H12NOPSi, calculated (isolated molecules, 298.15 K, ±0.8 kJ/mol)

| isomer | relative enthalpy (kJ/mol) |
| --- | --- |
| CP(C)CC(=O)/N=C\[SiH3] | 0 |
| CP(C)CC(=O)/N=C/[SiH3] | 2 |